**Geometry, calculated (gas phase, Å, at the energy minimum)**

**c1cc(OC[C@@H]2CCC[C@@H]3OCO[C@H]4CCC[C@]234)cnn1, C16H22N2O3**

43
C16H22N2O3
H -0.8802 1.3075 3.2744
C -0.3728 1.4705 -1.8902
C -0.8015 0.5165 -3.9121
H 1.8692 -1.2329 0.5119
C -0.4245 -0.0596 1.1408
C 1.5898 1.2168 -0.7419
C 1.0278 -1.7208 0.0123
H 1.3626 3.3784 -0.4168
C 0.8284 2.4639 -0.1684
H 0.3373 1.9748 -2.5565
C 0.6504 -0.6113 -2.5156
H -0.2172 -1.2847 -2.4925
H 2.7604 -0.8844 -2.1864
C -1.8343 -1.8594 3.9727
H 2.2023 0.7406 0.0204
N -2.2471 -1.7098 5.2177
H -0.7707 1.3135 -4.6565
C -1.3201 -0.8142 3.1879
H -1.4171 -0.3192 -4.2510
H 2.2574 1.5234 -1.5477
O -1.4119 0.9839 -2.7075
H 2.0433 -2.0389 -3.3141
H -0.8603 3.4592 -1.1931
H 0.6493 -2.4624 0.7140
H 0.7760 2.4194 0.9178
H -1.6839 1.4567 5.6221
C 1.8708 -1.4823 -2.3931
C -1.2549 0.4303 3.7780
H -1.9079 -2.8551 3.5564
C -0.5990 2.4805 -0.7967
O -0.9418 -1.1295 1.9379
C 1.5482 -2.4366 -1.2386
N -2.1860 -0.5045 5.8011
C -1.7077 0.5110 5.0975
C -0.0647 -0.6476 -0.2129
C 0.4633 0.3291 -1.2990
H -1.1906 0.7095 1.0678
H 0.7892 -3.1406 -1.5885
H -0.9732 -1.1223 -0.5947
H 2.4227 -3.0282 -0.9679
O 0.5412 0.1130 -3.7319
H 0.4554 0.3562 1.6394
H -1.3775 2.1897 -0.0968

Rotational constants (GHz): 0.650, 0.164, 0.149

**Nc1ccc([C@@H]2C=C(C3CCC3)C2)cc1, C14H17N**

32
C14H17N
C -0.0658 -0.0864 1.6884
H -0.0430 2.0908 -5.5172
H 2.4771 -1.0537 1.7469
H 3.0426 0.5093 2.3737
H -2.4368 -0.5984 0.2170
H 3.0272 -1.9350 4.0235
C -2.1995 -0.0745 -2.3168
H -1.3005 1.7489 1.4093
C -1.2367 0.2028 -1.3498
H 0.3098 -1.0554 4.7595
C -2.0261 0.3026 -3.6435
C -0.9802 0.7448 1.1632
C -0.0842 0.8772 -1.7576
C -0.8719 0.9749 -4.0405
C 0.8802 -0.0215 2.8200
H -0.7334 -2.1230 1.0845
C 2.3779 -0.3318 2.5579
C 2.4294 -1.0315 3.9319
H 2.7152 -0.3335 4.7176
H 0.4732 -1.4076 -0.0122
H 0.7833 0.9357 3.3356
C 0.8958 -1.1803 3.8518
N -0.6631 1.3093 -5.3838
C 0.1014 1.2555 -3.0786
H 0.6770 1.1158 -1.0247
H -1.5125 1.4318 -5.9097
C -1.4228 -0.2185 0.0781
C -0.3402 -1.1889 0.6804
H -3.1062 -0.5919 -2.0293
H 1.0048 1.7761 -3.3705
H -2.7906 0.0748 -4.3756
H 0.6185 -2.1184 3.3705

Rotational constants (GHz): 1.866, 0.241, 0.224